Calculated vibrations (gas phase, harmonic)

CC(=O)/C=C/c1ccc(C#N)cc1, C11H9NO:

Vibrational wavenumbers, cm⁻¹: 20, 52, 83, 118, 144, 149, 157, 223, 284, 322, 405, 445, 449, 508, 538, 546, 573, 583, 657, 733, 743, 831, 833, 849, 861, 882, 975, 990, 1006, 1020, 1038, 1048, 1130, 1198, 1223, 1230, 1282, 1285, 1321, 1332, 1357, 1399, 1442, 1480, 1489, 1547, 1604, 1656, 1680, 1732, 2281, 3049, 3120, 3162, 3168, 3185, 3186, 3202, 3212, 3215
Zero-point energy: 444.0 kJ/mol
Entropy at 298.15 K (vibrations below 60 cm^-1 counted as 60): 457.8 J/(mol K)
Rotational constants (GHz): 3.376, 0.289, 0.267

CC(=O)/C=C/c1ccc(Cl)cc1, C10H9ClO:

Vibrational wavenumbers, cm⁻¹: 25, 54, 88, 122, 149, 173, 208, 264, 341, 346, 412, 442, 488, 490, 569, 578, 643, 699, 720, 825, 833, 837, 855, 876, 965, 983, 1005, 1020, 1033, 1048, 1122, 1125, 1200, 1227, 1280, 1285, 1318, 1327, 1352, 1398, 1437, 1480, 1489, 1532, 1612, 1642, 1679, 1729, 3049, 3120, 3160, 3167, 3181, 3184, 3199, 3215, 3216
Zero-point energy: 423.6 kJ/mol
Entropy at 298.15 K (vibrations below 60 cm^-1 counted as 60): 447.0 J/(mol K)
Rotational constants (GHz): 3.389, 0.275, 0.255